# Computed conformers (gas phase, atoms numbered as in the SMILES, hydrogens last, from a machine-learned potential, ±0.4 kJ/mol)

## C=C(C)CO[SiH2]CF

conformer: shape | relative energy (kJ/mol)
- 1: C1-C2-C4-O5 7°; C2-C4-O5-Si6 102°; C4-O5-Si6-C7 -54°; O5-Si6-C7-F8 68° | 0.00
- 2: C1-C2-C4-O5 -2°; C2-C4-O5-Si6 169°; C4-O5-Si6-C7 68°; O5-Si6-C7-F8 -64° | 0.38
- 3: C1-C2-C4-O5 119°; C2-C4-O5-Si6 -112°; C4-O5-Si6-C7 56°; O5-Si6-C7-F8 -71° | 0.50
- 4: C1-C2-C4-O5 127°; C2-C4-O5-Si6 -158°; C4-O5-Si6-C7 -71°; O5-Si6-C7-F8 62° | 1.53
- 5: C1-C2-C4-O5 -122°; C2-C4-O5-Si6 99°; C4-O5-Si6-C7 75°; O5-Si6-C7-F8 -64° | 1.75

## CC(=O)OBCc1ccc([N+](=O)[O-])cc1

- 1: C1-C2-O4-B5 158°; C2-O4-B5-C6 174°; O4-B5-C6-C7 1°; B5-C6-C7-C8 -88°; C9-C10-N11-O12 -1° | 0.00
- 2: C1-C2-O4-B5 -150°; C2-O4-B5-C6 -177°; O4-B5-C6-C7 -95°; B5-C6-C7-C8 86°; C9-C10-N11-O12 -1° | 1.84
- 3: C1-C2-O4-B5 -148°; C2-O4-B5-C6 11°; O4-B5-C6-C7 -114°; B5-C6-C7-C8 -86°; C9-C10-N11-O12 -1° | 2.41
- 4: C1-C2-O4-B5 -159°; C2-O4-B5-C6 -171°; O4-B5-C6-C7 102°; B5-C6-C7-C8 88°; C9-C10-N11-O12 0° | 2.79
- 5: C1-C2-O4-B5 131°; C2-O4-B5-C6 -16°; O4-B5-C6-C7 -43°; B5-C6-C7-C8 -67°; C9-C10-N11-O12 0° | 2.83